Conformers, computed (gas phase, atoms numbered as in the SMILES, hydrogens last, ±0.4 kJ/mol)

**CO[C@@H]1CO[C@@H]2CC[C@@H](O)[C@H]2C1**

conformer: shape | relative energy (kJ/mol)
1: C1-O2-C3-C4 -66°; C8-C9-O10-H25 -63°; O2 on C3 axial; C7 on C6 equatorial; C9 on C11 equatorial | 0.0
2: C1-O2-C3-C4 -163°; C8-C9-O10-H25 -61°; O2 on C3 axial; C7 on C6 equatorial; C9 on C11 equatorial | 2.1
3: C1-O2-C3-C4 -68°; C8-C9-O10-H25 50°; O2 on C3 axial; C7 on C6 equatorial; C9 on C11 equatorial | 5.2
4: C1-O2-C3-C4 68°; C8-C9-O10-H25 -63°; O2 on C3 axial; C7 on C6 equatorial; C9 on C11 equatorial | 15.2
5: C1-O2-C3-C4 66°; C8-C9-O10-H25 -177°; O2 on C3 axial; C7 on C6 equatorial; C9 on C11 equatorial | 15.3

**CO[C@@H]1CO[C@@H]2CC[C@H](O)[C@@H]2C1**

1: C1-O2-C3-C4 -159°; C8-C9-O10-H25 -69°; O2 on C3 axial; C7 on C6 equatorial; C9 on C11 axial; hydrogen bond O10-H···O2 1.89 Å | 0.0
2: C1-O2-C3-C4 -57°; C8-C9-O10-H25 -138°; O2 on C3 axial; C7 on C6 equatorial; C9 on C11 axial; hydrogen bond O10-H···O2 1.81 Å | 2.9
3: C1-O2-C3-C4 -163°; C8-C9-O10-H25 -73°; hydrogen bond O10-H···O5 2.18 Å | 14.7
4: C1-O2-C3-C4 -67°; C8-C9-O10-H25 -73°; hydrogen bond O10-H···O5 2.19 Å | 17.1
5: C1-O2-C3-C4 -172°; C8-C9-O10-H25 -53° | 19.0

**CO[C@@H]1CO[C@@H]2CC[C@H](O)[C@H]2C1**

1: C1-O2-C3-C4 -65°; C8-C9-O10-H25 -62°; O2 on C3 axial; C7 on C6 equatorial; C9 on C11 equatorial | 0.0
2: C1-O2-C3-C4 -165°; C8-C9-O10-H25 174°; O2 on C3 axial; C7 on C6 equatorial; C9 on C11 equatorial | 2.6
3: C1-O2-C3-C4 70°; C8-C9-O10-H25 68°; O2 on C3 axial; C7 on C6 equatorial; C9 on C11 equatorial | 14.6
4: C1-O2-C3-C4 -171°; C8-C9-O10-H25 68° | 23.5
5: C1-O2-C3-C4 -79°; C8-C9-O10-H25 175° | 23.6

**FC(F)(F)c1ccc(Cc2cccnc2)nc1**

1: F1-C2-C5-C6 63°; C7-C8-C9-C10 91°; C8-C9-C10-C11 63° | 0.0
2: F1-C2-C5-C6 -95°; C7-C8-C9-C10 97°; C8-C9-C10-C11 68° | 0.3
3: F1-C2-C5-C6 -21°; C7-C8-C9-C10 -103°; C8-C9-C10-C11 89° | 3.5
4: F1-C2-C5-C6 -167°; C7-C8-C9-C10 68°; C8-C9-C10-C11 -119° | 3.8
5: F1-C2-C5-C6 -50°; C7-C8-C9-C10 105°; C8-C9-C10-C11 -18° | 6.3

**CCc1nnn(CC2CCCCC2)n1**

1: C1-C2-C3-N4 -74°; N5-N6-C7-C8 -109°; N6-C7-C8-C9 -178°; C7 on C8 equatorial | 0.0
2: C1-C2-C3-N4 -65°; N5-N6-C7-C8 109°; N6-C7-C8-C9 -61°; C7 on C8 equatorial | 0.1
3: C1-C2-C3-N4 -116°; N5-N6-C7-C8 111°; N6-C7-C8-C9 -60°; C7 on C8 equatorial | 0.4
4: C1-C2-C3-N4 -61°; N5-N6-C7-C8 79°; N6-C7-C8-C9 60°; C7 on C8 equatorial | 2.4
5: C1-C2-C3-N4 64°; N5-N6-C7-C8 70°; N6-C7-C8-C9 -176°; C7 on C8 equatorial | 2.4

**C#CNCC[C@@H](C)c1nnc(C=O)o1**

1: C2-N3-C4-C5 -55°; N3-C4-C5-C6 -50°; C4-C5-C6-C7 -176°; C5-C6-C8-N9 95°; N10-C11-C12-O13 -180° | 0.0
2: C2-N3-C4-C5 55°; N3-C4-C5-C6 65°; C4-C5-C6-C7 166°; C5-C6-C8-N9 109°; N10-C11-C12-O13 -179° | 1.5
3: C2-N3-C4-C5 -154°; N3-C4-C5-C6 -52°; C4-C5-C6-C7 -174°; C5-C6-C8-N9 99°; N10-C11-C12-O13 -180° | 6.2
4: C2-N3-C4-C5 -174°; N3-C4-C5-C6 61°; C4-C5-C6-C7 169°; C5-C6-C8-N9 -51°; N10-C11-C12-O13 -178° | 7.0
5: C2-N3-C4-C5 60°; N3-C4-C5-C6 53°; C4-C5-C6-C7 58°; C5-C6-C8-N9 121°; N10-C11-C12-O13 -179° | 8.8